Bonds broken and formed (computed, isolated molecules, 298.15 K, bond dissociation enthalpies in kJ/mol, ±2 kJ/mol):

CC(C)(CO)CC1CC1 + hydrogen fluoride, F -> fluoromethylcyclopropane, FCC1CC1 + CC(C)CO: ΔH 55 kJ/mol
  broken: C-C in CC(C)(CO)CC1CC1 353, F-H in hydrogen fluoride, F 570
  formed: C-F in fluoromethylcyclopropane, FCC1CC1 462, C-H in CC(C)CO 406